Calculated positions (Å) and forces (kcal/mol/Å, ±0.2), distorted molecules. Atoms in the order of the SMILES, hydrogens last

**O=C[C@H](/C=C/[C@@H]1CO1)C(F)F**

Energy above the relaxed shape: 15.2 kcal/mol

Positions:
O1 2.697 2.584 -0.410
C2 2.174 1.500 -0.444
C3 1.036 1.075 0.472
C4 -0.024 0.339 -0.292
C5 -0.253 -0.967 -0.155
C6 -1.288 -1.687 -0.911
C7 -1.925 -2.882 -0.354
O8 -0.922 -3.000 -1.361
C9 0.588 2.344 1.283
F10 -0.323 1.840 2.227
F11 -0.253 3.043 0.405
H12 2.510 0.721 -1.150
H13 1.479 0.394 1.206
H14 -0.612 0.921 -0.992
H15 0.329 -1.561 0.542
H16 -1.841 -1.106 -1.640
H17 -1.628 -3.226 0.629
H18 -2.927 -3.143 -0.668
H19 1.274 2.889 1.663

Forces:
O1 0.0 1.8 1.2
C2 -0.3 -7.0 -1.9
C3 18.7 25.3 17.0
C4 -4.0 8.9 5.2
C5 1.1 1.1 1.0
C6 0.7 0.3 -0.7
C7 0.1 -0.1 -0.2
O8 -0.4 -0.1 0.1
C9 -181.3 -141.7 -99.6
F10 31.7 20.6 -4.4
F11 30.1 3.6 21.9
H12 0.7 0.5 -1.1
H13 1.1 -1.8 -1.0
H14 0.1 -0.1 0.0
H15 -0.1 -0.2 0.4
H16 0.1 -0.1 0.2
H17 0.1 0.0 0.2
H18 0.0 0.1 -0.1
H19 101.6 89.1 61.7

**O=C[C@H]1C(=O)OC[C@@H]1C(F)(F)F**

Energy above the relaxed shape: 237.2 kcal/mol

Positions:
O1 2.329 0.404 -1.254
C2 1.438 1.283 -0.758
C3 0.267 0.924 -0.049
C4 -0.957 1.073 -1.115
O5 -1.454 1.855 -1.388
O6 -1.380 -0.247 -1.262
C7 -0.647 -1.309 -0.679
C8 0.174 -0.509 0.478
C9 -0.476 -0.661 1.732
F10 -1.466 -0.383 1.719
F11 0.618 0.005 2.569
F12 -0.317 -2.000 2.081
H13 1.356 2.280 -1.273
H14 0.019 1.538 0.670
H15 0.140 -1.773 -1.501
H16 -1.225 -2.096 -0.376
H17 1.281 -0.978 0.409

Forces:
O1 -95.7 99.7 66.2
C2 114.6 -71.8 -118.6
C3 -18.9 -101.7 -46.4
C4 489.0 -790.2 325.0
O5 -482.0 783.7 -292.1
O6 -35.7 -30.9 -32.5
C7 114.0 70.5 -46.3
C8 112.8 -53.8 -133.9
C9 746.7 -229.3 -6.0
F10 -712.4 225.0 68.1
F11 -70.1 -6.7 9.9
F12 -8.4 8.1 19.2
H13 17.2 -11.0 17.8
H14 -25.0 86.2 82.1
H15 -42.5 29.7 47.8
H16 -42.6 -34.0 22.6
H17 -61.2 26.5 17.0